**Effects of one substituent (calculated, gas phase, 298.15 K, ±2 kJ/mol)**

**Bond dissociation enthalpy**

substituent: molecule, product, bond dissociation enthalpy (kJ/mol)
dimethoxyphosphoryloxy: COP(=O)(OC)OCC(O)CSC, COP(=O)(OC)OCC(O)[CH]SC + [H], 400.0
ethyl: CCCC(O)CSC, CCCC(O)[CH]SC + [H], 399.5
phosphono: CSCC(O)CP(=O)(O)O, CS[CH]C(O)CP(=O)(O)O + [H], 400.5
tert-butyl: CSCC(O)CC(C)(C)C, CS[CH]C(O)CC(C)(C)C + [H], 397.1
peroxycarboxy: CSCC(O)CC(=O)OO, CS[CH]C(O)CC(=O)OO + [H], 395.1
mercapto: CSCC(O)CS, CS[CH]C(O)CS + [H], 398.9
nitro: CSCC(O)C[N+](=O)[O-], CS[CH]C(O)C[N+](=O)[O-] + [H], 392.7
cyano: CSCC(O)CC#N, CS[CH]C(O)CC#N + [H], 396.7
isopropyl: CSCC(O)CC(C)C, CS[CH]C(O)CC(C)C + [H], 400.5
methylsulfonyl: CSCC(O)CS(C)(=O)=O, CS[CH]C(O)CS(C)(=O)=O + [H], 399.8
H: CSCC(C)O, CS[CH]C(C)O + [H], 396.0
acetoxy: CSCC(O)COC(C)=O, CS[CH]C(O)COC(C)=O + [H], 392.5

substituent: molecule, product, bond dissociation enthalpy (kJ/mol)
methyl: CCNC(=O)Cc1ccc(F)cc1, CCNC(=O)[CH]c1ccc(F)cc1 + [H], 371.8
2-hydroxyethyl: O=C(Cc1ccc(F)cc1)NCCCO, O=C([CH]c1ccc(F)cc1)NCCCO + [H], 361.5
acetoxy: CC(=O)OCNC(=O)Cc1ccc(F)cc1, CC(=O)OCNC(=O)[CH]c1ccc(F)cc1 + [H], 368.7
H: CNC(=O)Cc1ccc(F)cc1, CNC(=O)[CH]c1ccc(F)cc1 + [H], 358.0
acetamido: CC(=O)NCNC(=O)Cc1ccc(F)cc1, CC(=O)NCNC(=O)[CH]c1ccc(F)cc1 + [H], 369.9
dihydroxyboryl: O=C(Cc1ccc(F)cc1)NCB(O)O, O=C([CH]c1ccc(F)cc1)NCB(O)O + [H], 365.1

**Deprotonation enthalpy**

substituent: molecule, product, deprotonation enthalpy (kJ/mol)
methylsulfonyl: CCCC(N)CS(C)(=O)=O, CCCC(N)[CH-]S(C)(=O)=O, 1520.6
methoxycarbonyl: CCCC(N)CC(=O)OC, CCCC(N)[CH-]C(=O)OC, 1537.9
acetyl: CCCC(N)CC(C)=O, CCCC(N)[CH-]C(C)=O, 1519.0
carbamoyl: CCCC(N)CC(N)=O, CCCC(N)[CH-]C(N)=O, 1553.8
formyl: CCCC(N)CC=O, CCCC(N)[CH-]C=O, 1500.9
nitro: CCCC(N)C[N+](=O)[O-], CCCC(N)[CH-][N+](=O)[O-], 1476.9
carboxy: CCCC(N)CC(=O)O, CCCC(N)[CH-]C(=O)O, 1527.6
cyano: CCCC(N)CC#N, CCCC(N)[CH-]C#N, 1550.4